Acidities, calculated (gas phase, 298.15 K, ±0.5 kcal/mol)

CC(=O)c1c[nH]c(C(C)C)n1:

ion formed                    atom  deprotonation enthalpy (kcal/mol)
CC(=O)c1c[n-]c(C(C)C)n1       N     336.7
[CH2-]C(=O)c1c[nH]c(C(C)C)n1  C     370.5

CC(=O)c1c[nH]c(C(F)(F)F)n1:

ion formed                       atom  deprotonation enthalpy (kcal/mol)
CC(=O)c1c[n-]c(C(F)(F)F)n1       N     324.0
[CH2-]C(=O)c1c[nH]c(C(F)(F)F)n1  C     361.7

CC(=O)c1c[nH]c(C(N)=O)n1:

ion formed                     atom  deprotonation enthalpy (kcal/mol)
CC(=O)c1c[n-]c(C(N)=O)n1       N     332.4
CC(=O)c1c[nH]c(C([NH-])=O)n1   N     348.8
[CH2-]C(=O)c1c[nH]c(C(N)=O)n1  C     362.6